Geometry of CC[C@@H]1CCC(=O)[C@@H](C(C)C)C1, C11H20O (calculated, gas phase, Å, at the energy minimum)

Rotational constants (GHz): 1.144, 0.768, 0.539

32
CC[C@@H]1CCC(=O)[C@@H](C(C)C)C1 C11H20O
H -2.2339 -0.8100 -0.3260
H 1.0379 -2.1744 -1.7281
H 2.5876 1.6544 0.3337
H -2.4742 -1.2061 -2.0079
H -3.5852 0.9270 -1.5175
C 0.3639 2.2473 1.8193
C 1.0802 0.9057 1.7082
H 0.3253 2.7588 0.8563
C 2.5289 1.1069 1.2755
H 0.0901 1.3280 -0.8548
H -2.1035 1.6163 -0.8722
C 0.3083 -0.0523 0.7949
H -0.6591 2.1248 2.1775
C 0.3852 0.2897 -0.7020
C -0.0215 -2.4978 0.1115
C -2.4991 0.9011 -1.5931
H -1.0579 -2.5378 0.4580
H 3.0635 1.6899 2.0254
O 1.5509 -1.8569 1.7882
H -0.7495 -0.0083 1.0865
C -1.9690 -0.5037 -1.3402
H 3.0441 0.1551 1.1605
C 0.0121 -2.0825 -1.3629
C -0.4623 -0.6437 -1.5698
H -2.2242 1.2470 -2.5903
H -0.5974 -2.7711 -1.9508
H 0.4194 -3.4809 0.2650
H 1.0938 0.4415 2.6965
H 1.4247 0.2110 -1.0294
C 0.7101 -1.5057 0.9881
H -0.2759 -0.3769 -2.6152
H 0.8870 2.9035 2.5151